**Computed reaction enthalpies from bond strengths (isolated molecules, 298.15 K, bond dissociation enthalpies in kJ/mol, ±1.8 kJ/mol)**

CC=CC=CN + hydrogen bromide (Br) -> bromomethane (CBr) + C=CC=CN: ΔH 29 kJ/mol
  broken: C-C in CC=CC=CN 426, Br-H in hydrogen bromide (Br) 365
  formed: C-Br in bromomethane (CBr) 294, C-H in C=CC=CN 468